Conformers (calculated, gas phase, atoms numbered as in the SMILES, hydrogens last, ±0.1 kcal/mol)

ON[C@@]12CCC[C@H]1SCC2:

| conformer | shape | relative energy (kcal/mol) |
| --- | --- | --- |
| 1 | H11-O1-N2-C3 -126°; O1-N2-C3-C4 83° | 0.00 |
| 2 | H11-O1-N2-C3 91°; O1-N2-C3-C4 163° | 2.55 |
| 3 | H11-O1-N2-C3 125°; O1-N2-C3-C4 -40° | 2.56 |

C=C[C@@H](O/C=C\C(=O)OC)N(C)C:

| conformer | shape | relative energy (kcal/mol) |
| --- | --- | --- |
| 1 | C1-C2-C3-O4 -2°; C2-C3-O4-C5 -84°; C3-O4-C5-C6 175°; C5-C6-C7-O8 0°; C6-C7-O9-C10 -180° | 0.00 |
| 2 | C1-C2-C3-O4 -1°; C2-C3-O4-C5 -83°; C3-O4-C5-C6 173°; C5-C6-C7-O8 179°; C6-C7-O9-C10 -180° | 0.57 |
| 3 | C1-C2-C3-O4 1°; C2-C3-O4-C5 -88°; C3-O4-C5-C6 171°; C5-C6-C7-O8 175°; C6-C7-O9-C10 -180° | 0.59 |
| 4 | C1-C2-C3-O4 125°; C2-C3-O4-C5 -72°; C3-O4-C5-C6 -180°; C5-C6-C7-O8 0°; C6-C7-O9-C10 -179° | 1.43 |
| 5 | C1-C2-C3-O4 138°; C2-C3-O4-C5 -171°; C3-O4-C5-C6 -169°; C5-C6-C7-O8 5°; C6-C7-O9-C10 -180° | 1.45 |

CC(=O)[C@H]1C=C[C@@H](c2ccncc2)C=C1:

| conformer | shape | relative energy (kcal/mol) |
| --- | --- | --- |
| 1 | C1-C2-C4-C5 156°; C6-C7-C8-C9 -131° | 0.00 |
| 2 | C1-C2-C4-C5 68°; C6-C7-C8-C9 75° | 0.19 |
| 3 | C1-C2-C4-C5 62°; C6-C7-C8-C9 -101° | 0.22 |
| 4 | C1-C2-C4-C5 -62°; C6-C7-C8-C9 62° | 0.25 |

CC(=O)[C@H]1C=C[C@H](c2ccncc2)C=C1:

| conformer | shape | relative energy (kcal/mol) |
| --- | --- | --- |
| 1 | C1-C2-C4-C5 -56°; C6-C7-C8-C9 -62° | 0.00 |
| 2 | C1-C2-C4-C5 68°; C6-C7-C8-C9 -60° | 1.03 |

CN(C)C[C@@H](C=O)c1ccc(F)cc1:

| conformer | shape | relative energy (kcal/mol) |
| --- | --- | --- |
| 1 | C1-N2-C4-C5 65°; N2-C4-C5-C6 46°; C4-C5-C6-O7 -125°; C4-C5-C8-C9 125° | 0.00 |
| 2 | C1-N2-C4-C5 82°; N2-C4-C5-C6 70°; C4-C5-C6-O7 27°; C4-C5-C8-C9 110° | 0.41 |
| 3 | C1-N2-C4-C5 -60°; N2-C4-C5-C6 -172°; C4-C5-C6-O7 -115°; C4-C5-C8-C9 -25° | 1.15 |
| 4 | C1-N2-C4-C5 -60°; N2-C4-C5-C6 81°; C4-C5-C6-O7 32°; C4-C5-C8-C9 109° | 1.56 |
| 5 | C1-N2-C4-C5 -57°; N2-C4-C5-C6 172°; C4-C5-C6-O7 5°; C4-C5-C8-C9 -60° | 2.04 |

CC(=O)O[C@@H]1C[C@H]1CCO:

| conformer | shape | relative energy (kcal/mol) |
| --- | --- | --- |
| 1 | C1-C2-O4-C5 -180°; C2-O4-C5-C6 152°; C6-C7-C8-C9 151°; C7-C8-C9-O10 -70°; C8-C9-O10-H22 74°; hydrogen bond O10-H···O3 1.91 Å | 0.00 |
| 2 | C1-C2-O4-C5 179°; C2-O4-C5-C6 145°; C6-C7-C8-C9 140°; C7-C8-C9-O10 54°; C8-C9-O10-H22 -86°; hydrogen bond O10-H···O3 2.00 Å | 1.37 |
| 3 | C1-C2-O4-C5 -179°; C2-O4-C5-C6 145°; C6-C7-C8-C9 140°; C7-C8-C9-O10 54°; C8-C9-O10-H22 -87°; hydrogen bond O10-H···O3 2.01 Å | 1.38 |
| 4 | C1-C2-O4-C5 -178°; C2-O4-C5-C6 157°; C6-C7-C8-C9 153°; C7-C8-C9-O10 64°; C8-C9-O10-H22 -163° | 3.51 |
| 5 | C1-C2-O4-C5 -179°; C2-O4-C5-C6 164°; C6-C7-C8-C9 177°; C7-C8-C9-O10 -45°; C8-C9-O10-H22 -24°; hydrogen bond O10-H···O3 2.08 Å | 4.02 |